Calculated electron affinities of radicals (gas phase, 298.15 K, ±0.6 kcal/mol):

radical,anion,electron affinity (kcal/mol)
O=C(CC1C[N]NC1)C1(CO)CCCS1,O=C(CC1C[N-]NC1)C1(CO)CCCS1,8.4
CC(C)[CH]C(=O)Nc1cccc(S)c1,CC(C)[CH-]C(=O)Nc1cccc(S)c1,45.3
[CH2]C(=O)OCOC(=O)c1cccc(C(=O)O)c1,[CH2-]C(=O)OCOC(=O)c1cccc(C(=O)O)c1,52.8
O=C([CH]C1CNNC1)C1(CO)CCCS1,O=C([CH-]C1CNNC1)C1(CO)CCCS1,56.4
[S]CC=Cc1cccc(Cl)c1,[S-]CC=Cc1cccc(Cl)c1,56.5
CC(C)CC(=O)Nc1cccc([S])c1,CC(C)CC(=O)Nc1cccc([S-])c1,58.2
[O]CC1(C(=O)CC2CNNC2)CCCS1,O=C(CC1CNNC1)C1(C[O-])CCCS1,65.1
CC(C)CC(=O)[N]c1cccc(S)c1,CC(C)CC(=O)[N-]c1cccc(S)c1,67.0
[NH]C(=O)c1cc([N+](=O)[O-])[nH]n1,[NH-]C(=O)c1cc([N+](=O)[O-])[nH]n1,79.0
CC(=O)OCOC(=O)c1cccc(C([O])=O)c1,CC(=O)OCOC(=O)c1cccc(C(=O)[O-])c1,89.1
NC(=O)C1=N[N]C([N+](=O)[O-])=C1,NC(=O)c1cc([N+](=O)[O-])[n-]n1,104.7